Reaction thermochemistry (calculated, gas phase, 298.15 K, machine-learned potential, ±0.03 eV):

| reaction | type | ΔH (eV) |
| --- | --- | --- |
| CC(=O)N1CCC(O)CC1=O + chlorine (ClCl) → CC(=O)N1C(=O)CC(O)CC1Cl + hydrogen chloride (Cl) | chlorination of a saturated carbon | -1.303 |
| CC(=O)N1CCC(O)CC1=O → CC(=O)N1CC=CCC1=O + water (O) | loss of water | 0.431 |
| CC(=O)N1CCC(S(C)(=O)=O)CC1=O + methane (C) → ethane (CC) + CS(=O)(=O)C1CCN(C=O)C(=O)C1 | exchange of groups with methane | 0.277 |
| CC(=O)N1CCC(S(C)(=O)=O)CC1=O + chlorine (ClCl) → CC(=O)N1C(=O)CC(S(C)(=O)=O)CC1Cl + hydrogen chloride (Cl) | chlorination of a saturated carbon | -1.322 |
| CC(=O)N1CCC([N+](=O)[O-])CC1=O + chlorine (ClCl) → CC(=O)N1C(=O)CC([N+](=O)[O-])CC1Cl + hydrogen chloride (Cl) | chlorination of a saturated carbon | -1.260 |
| CC(=O)N1CCC([N+](=O)[O-])CC1=O + 3 hydrogen ([H][H]) → CC(=O)N1CCC(N)CC1=O + 2 water (O) | reduction of the nitro group with hydrogen | -4.549 |
| CC(=O)N1CCCCC1=O + chlorine (ClCl) → CC(=O)N1CC(Cl)CCC1=O + hydrogen chloride (Cl) | chlorination of a saturated carbon | -1.306 |
| CC(=O)N1CCCCC1=O + chlorine (ClCl) → O=C(CCl)N1CCCCC1=O + hydrogen chloride (Cl) | chlorination of a saturated carbon | -1.043 |
| CC(=O)NC1CCN(C#N)C(=O)C1 + chlorine (ClCl) → N#CN1CCC(NC(=O)CCl)CC1=O + hydrogen chloride (Cl) | chlorination of a saturated carbon | -1.148 |
| CC(=O)NC1CCN(C#N)C(=O)C1 + methane (C) → ethane (CC) + N#CN1CCC(NC=O)CC1=O | exchange of groups with methane | 0.405 |
| CC(=O)NC1CCN(C(C)(C)C)C(=O)C1 + water (O) → acetic acid (CC(=O)O) + CC(C)(C)N1CCC(N)CC1=O | hydrolysis of the C(=O)-N bond | 0.243 |
| CC(=O)NC1CCN(C(C)(C)C)C(=O)C1 + chlorine (ClCl) → CC(=O)NC1CC(=O)N(C(C)(C)C)CC1Cl + hydrogen chloride (Cl) | chlorination of a saturated carbon | -1.331 |
| CC(=O)NC1CCN(C(C)=O)C(=O)C1 + methane (C) → ethane (CC) + CC(=O)N1CCC(NC=O)CC1=O | exchange of groups with methane | 0.396 |
| CC(=O)NC1CCN(C(C)=O)C(=O)C1 + water (O) → CC(=O)N1CCC(N)CC1=O + acetic acid (CC(=O)O) | hydrolysis of the C(=O)-N bond | 0.200 |
| CC(=O)NC1CCN(C(C)C)C(=O)C1 + chlorine (ClCl) → CC(=O)NC1CC(=O)N(C(C)C)CC1Cl + hydrogen chloride (Cl) | chlorination of a saturated carbon | -1.356 |
| CC(=O)NC1CCN(C(C)C)C(=O)C1 + water (O) → acetic acid (CC(=O)O) + CC(C)N1CCC(N)CC1=O | hydrolysis of the C(=O)-N bond | 0.241 |